## Geometry (computed, gas phase, Å, at the energy minimum)

### CO/C(COC(F)(F)F)=N/C[SiH3], C5H10F3NO2Si

Rotational constants (GHz): 0.886, 0.666, 0.459

22
CO/C(COC(F)(F)F)=N/C[SiH3]
C 2.167 0.126 2.076
O 0.790 0.482 1.965
C 0.347 0.674 0.706
C -1.115 1.058 0.723
O -1.923 0.165 -0.058
C -2.311 -0.954 0.574
F -1.280 -1.684 1.007
F -3.072 -0.695 1.643
F -3.016 -1.679 -0.273
N 1.111 0.561 -0.294
C 0.600 0.778 -1.635
Si 0.508 -0.868 -2.548
H 2.351 0.008 3.138
H 2.797 0.907 1.656
H 2.359 -0.803 1.543
H -1.252 2.030 0.258
H -1.474 1.098 1.748
H -0.372 1.279 -1.679
H 1.317 1.405 -2.168
H 0.019 -0.629 -3.922
H 1.855 -1.467 -2.609
H -0.406 -1.790 -1.851

### c1c(N[C@H]2CCCCCSC2)ncc2c1CCS2, C14H20N2S2

Rotational constants (GHz): 0.846, 0.148, 0.140

38
c1c(N[C@H]2CCCCCSC2)ncc2c1CCS2
C 2.582 -0.626 0.816
C 1.274 -0.230 0.459
N 0.967 -0.008 -0.866
C -0.416 0.128 -1.304
C -0.427 0.845 -2.647
C -1.783 1.367 -3.129
C -2.584 2.136 -2.064
C -3.763 1.381 -1.449
C -3.469 0.135 -0.617
S -2.877 -1.294 -1.570
C -1.090 -1.244 -1.272
N 0.313 -0.021 1.357
C 0.608 -0.188 2.658
C 1.859 -0.569 3.096
C 2.869 -0.791 2.148
C 4.186 -1.154 2.776
C 3.846 -1.749 4.143
S 2.400 -0.820 4.753
H 3.333 -0.783 0.051
H 1.595 -0.433 -1.528
H -0.888 0.760 -0.556
H 0.005 0.191 -3.412
H 0.250 1.695 -2.541
H -2.388 0.550 -3.517
H -1.581 2.032 -3.971
H -2.998 3.037 -2.520
H -1.916 2.490 -1.273
H -4.312 2.075 -0.806
H -4.448 1.096 -2.251
H -4.395 -0.201 -0.152
H -2.764 0.331 0.192
H -0.889 -1.695 -0.301
H -0.657 -1.885 -2.044
H -0.203 -0.015 3.353
H 4.764 -1.848 2.167
H 4.775 -0.243 2.906
H 4.653 -1.651 4.863
H 3.570 -2.799 4.050

### CN1CC[C@H](/C=C/c2nc(S(N)(=O)=O)ccc2OCCF)NC1, C14H21FN4O3S

Rotational constants (GHz): 0.274, 0.115, 0.084

44
CN1CC[C@H](/C=C/c2nc(S(N)(=O)=O)ccc2OCCF)NC1
C 1.833 5.484 -2.010
N 1.610 4.126 -1.554
C 1.973 3.987 -0.152
C 1.745 2.558 0.311
C 0.300 2.138 0.026
C 0.074 0.714 0.432
C -0.545 -0.191 -0.337
C -0.815 -1.604 -0.058
N -1.629 -2.188 -0.947
C -1.949 -3.466 -0.797
S -2.972 -4.145 -2.082
N -4.156 -3.051 -2.326
O -3.584 -5.318 -1.550
O -2.195 -4.179 -3.274
C -1.512 -4.265 0.242
C -0.656 -3.686 1.172
C -0.288 -2.356 1.018
O 0.553 -1.709 1.868
C 1.479 -2.462 2.641
C 1.044 -2.610 4.073
F -0.009 -3.504 4.183
N -0.070 2.388 -1.362
C 0.210 3.753 -1.738
H 2.884 5.740 -1.891
H 1.234 6.218 -1.448
H 1.575 5.565 -3.064
H 1.375 4.675 0.474
H 3.020 4.268 -0.036
H 1.960 2.473 1.379
H 2.422 1.888 -0.225
H -0.353 2.773 0.639
H 0.456 0.444 1.406
H -0.949 0.125 -1.289
H -3.780 -2.154 -2.603
H -4.782 -2.984 -1.537
H -1.837 -5.291 0.324
H -0.312 -4.256 2.020
H 2.408 -1.890 2.630
H 1.668 -3.434 2.185
H 0.711 -1.654 4.472
H 1.872 -2.994 4.670
H 0.475 1.774 -1.959
H -0.044 3.894 -2.788
H -0.445 4.407 -1.137

### NC[C@H]1CC[C@H]2NCNC[C@H]2C1, C9H19N3

Rotational constants (GHz): 1.594, 0.629, 0.525

31
NC[C@H]1CC[C@H]2NCNC[C@H]2C1
N -2.317 2.778 1.330
C -0.946 2.675 0.842
C -0.644 1.541 -0.135
C 0.788 1.647 -0.651
C 1.106 0.535 -1.644
C 0.855 -0.850 -1.066
N 1.814 -1.143 -0.002
C 1.634 -2.505 0.497
N 0.336 -2.688 1.105
C -0.723 -2.348 0.159
C -0.559 -0.969 -0.487
C -0.863 0.166 0.488
H -2.576 1.947 1.844
H -2.960 2.850 0.552
H -0.289 2.578 1.710
H -0.691 3.625 0.368
H -1.325 1.644 -0.991
H 1.475 1.586 0.198
H 0.942 2.620 -1.124
H 2.144 0.606 -1.981
H 0.478 0.654 -2.532
H 0.943 -1.592 -1.878
H 2.757 -1.027 -0.353
H 1.711 -3.245 -0.314
H 2.410 -2.716 1.230
H 0.273 -2.086 1.917
H -1.684 -2.418 0.670
H -0.714 -3.112 -0.623
H -1.264 -0.898 -1.324
H -0.215 0.081 1.365
H -1.896 0.063 0.832

### NC[C@H]1CC[C@@H]2NCNC[C@H]2C1, C9H19N3

Rotational constants (GHz): 1.919, 0.546, 0.445

31
NC[C@H]1CC[C@@H]2NCNC[C@H]2C1
N 1.865 1.296 -3.159
C 2.171 0.191 -2.251
C 0.944 -0.241 -1.462
C 1.261 -1.475 -0.620
C 0.075 -1.919 0.231
C -0.415 -0.783 1.109
N -1.515 -1.216 1.967
C -2.031 -0.108 2.760
N -2.397 1.102 2.036
C -1.309 1.542 1.170
C -0.776 0.438 0.261
C 0.416 0.885 -0.574
H 2.645 1.461 -3.781
H 1.733 2.153 -2.640
H 2.514 -0.649 -2.857
H 2.976 0.424 -1.540
H 0.161 -0.498 -2.184
H 1.584 -2.291 -1.269
H 2.105 -1.245 0.040
H -0.745 -2.238 -0.421
H 0.340 -2.772 0.856
H 0.402 -0.488 1.781
H -2.259 -1.589 1.387
H -1.252 0.167 3.475
H -2.897 -0.454 3.322
H -3.219 0.916 1.472
H -1.646 2.399 0.584
H -0.495 1.894 1.813
H -1.585 0.136 -0.419
H 1.220 1.214 0.098
H 0.132 1.747 -1.183

### COC(=O)[C@](O)(c1ccsn1)c1cnc[nH]1, C9H9N3O3S

Rotational constants (GHz): 0.623, 0.415, 0.347

25
COC(=O)[C@](O)(c1ccsn1)c1cnc[nH]1
C 2.080 1.543 -1.979
O 1.275 0.715 -1.123
C 0.177 1.291 -0.670
O -0.168 2.422 -0.914
C -0.673 0.363 0.220
O -1.827 1.076 0.573
C 0.117 0.033 1.478
C -0.122 0.651 2.731
C 0.757 0.170 3.663
S 1.777 -0.972 2.933
N 1.100 -0.850 1.443
C -1.066 -0.856 -0.562
C -2.229 -1.145 -1.224
N -2.130 -2.364 -1.854
C -0.922 -2.796 -1.574
N -0.233 -1.919 -0.802
H 2.396 2.433 -1.443
H 1.509 1.831 -2.857
H 2.930 0.932 -2.253
H -1.743 1.941 0.148
H -0.898 1.374 2.910
H 0.836 0.429 4.706
H -3.124 -0.551 -1.265
H -0.499 -3.730 -1.898
H 0.679 -2.023 -0.387